# Calculated bonds broken and formed (isolated molecules, 298.15 K, bond dissociation enthalpies in kJ/mol, from a machine-learned potential, ±2 kJ/mol)

Nc1ccc(CSSCCCO)cc1 + Cl (hydrogen chloride) -> Nc1ccc(Cl)cc1 + CSSCCCO
Broken: C-C in Nc1ccc(CSSCCCO)cc1 421.7, Cl-H in Cl (hydrogen chloride) 431.1
Formed: C-Cl in Nc1ccc(Cl)cc1 408.5, C-H in CSSCCCO 398.4
ΔH = 852.8 - 806.9 = 45.9 kJ/mol

O=[N+]([O-])CSSCCO + N (ammonia) -> NCO + CSSC[N+](=O)[O-]
Broken: C-C in O=[N+]([O-])CSSCCO 350.3, N-H in N (ammonia) 448.6
Formed: C-N in NCO 368.7, C-H in CSSC[N+](=O)[O-] 404.9
ΔH = 798.9 - 773.6 = 25.3 kJ/mol

OCCSSCc1ccco1 + CCl (chloromethane) -> CCSSCc1ccco1 + OCCl
Broken: C-C in OCCSSCc1ccco1 346.7, C-Cl in CCl (chloromethane) 349.7
Formed: C-C in CCSSCc1ccco1 358.2, C-Cl in OCCl 348.1
ΔH = 696.4 - 706.3 = -9.9 kJ/mol

OCCSSCc1cccs1 + CCl (chloromethane) -> C (methane) + OCC(Cl)SSCc1cccs1
Broken: H-C in OCCSSCc1cccs1 397.4, C-Cl in CCl (chloromethane) 349.7
Formed: H-C in C (methane) 438.0, C-Cl in OCC(Cl)SSCc1cccs1 327.2
ΔH = 747.1 - 765.2 = -18.1 kJ/mol

C=CCC[N+](=O)[O-] + ClCl (chlorine) -> C=CCCl + O=[N+]([O-])CCl
Broken: C-C in C=CCC[N+](=O)[O-] 318.4, Cl-Cl in ClCl (chlorine) 242.0
Formed: C-Cl in C=CCCl 290.4, C-Cl in O=[N+]([O-])CCl 322.9
ΔH = 560.4 - 613.3 = -52.9 kJ/mol

CC(C)(C)C[N+](=O)[O-] + S (hydrogen sulfide) -> CC(C)(C)CS + O=[NH+][O-]
Broken: C-N in CC(C)(C)C[N+](=O)[O-] 262.1, S-H in S (hydrogen sulfide) 380.5
Formed: C-S in CC(C)(C)CS 316.1, N-H in O=[NH+][O-] 294.5
ΔH = 642.6 - 610.6 = 32.0 kJ/mol